Calculated enthalpies of isomers (gas phase, 298.15 K)

**C6H9NO2S (±0.02 eV)**

isomer,ΔH relative to the lowest isomer listed (eV)
CS[C@H]1C(=O)N[C@@H]1[C@@H]1CO1,2.689
CSN1C[C@H](C=O)CC1=O,1.362
CS[C@H]1CC(=O)N(C=O)C1,0.559
CC(=O)[C@H]1CC(=O)N(S)C1,1.127
CC[C@H]1C(=O)NC(=O)[C@@H]1S,0.000
CC(=O)N1C[C@H](S)CC1=O,0.258
CS[C@H]1NC(=O)[C@@H]1C(C)=O,1.385
CC#CN[C@H](SC)C(=O)O,2.632
C=C[C@H]1C(=O)N[C@@H]1[S@](C)=O,2.755
O=CN1CC[C@H](S)CC1=O,0.470
O=C[C@H]1CCN(S)C(=O)C1,1.453
C=C/C=C(\N)C(=O)[S@](C)=O,2.836

**C6H7BO4 (±0.009 eV)**

isomer,ΔH relative to the lowest isomer listed (eV)
C#C/C(O)=C/C(=O)CB(O)O,0.000
C#C/C(O)=C\C(=O)CB(O)O,0.406

**C17H31N5OSi (±0.015 eV)**

isomer,ΔH relative to the lowest isomer listed (eV)
Cc1cnc(C[C@H](O)[C@]2([Si](C)(C)C)CNCC[C@@H]3NNC[C@@H]32)cn1,0.177
Cc1cnc(C[C@H](O)[C@]2([Si](C)(C)C)CNCC[C@@H]3NNC[C@H]32)cn1,0.000
Cc1cnc(C[C@H](O)[C@]2([Si](C)(C)C)CNCC[C@H]3NNC[C@H]32)cn1,0.344
Cc1cnc(C[C@H](O)[C@]2([Si](C)(C)C)CNCC[C@H]3NNC[C@@H]32)cn1,0.127

**C15H21N3O6 (±0.015 eV)**

isomer,ΔH relative to the lowest isomer listed (eV)
CCO[C@H]1C[C@@H](NN)C[C@H]1[C@@H](OC(=O)Oc1ccccc1)[N+](=O)[O-],0.026
CCO[C@H]1C[C@H](NN)C[C@@H]1[C@@H](OC(=O)Oc1ccccc1)[N+](=O)[O-],0.023
CCO[C@H]1C[C@H](NN)C[C@H]1[C@H](OC(=O)Oc1ccccc1)[N+](=O)[O-],0.000
CCO[C@H]1C[C@@H](NN)C[C@H]1[C@H](OC(=O)Oc1ccccc1)[N+](=O)[O-],0.036

**C12H20 (±0.01 eV)**

isomer,ΔH relative to the lowest isomer listed (eV)
C1C[C@H]2CC[C@@H]3CC[C@H]3C[C@H]2C1,0.112
C1C[C@H]2CC[C@@H]3CC[C@H]3C[C@@H]2C1,0.000
C1C[C@H]2CC[C@H]3CC[C@H]3C[C@@H]2C1,0.097
C1C[C@H]2CC[C@H]3CC[C@@H]3C[C@H]2C1,0.159

**C10H12O3 (±0.02 eV)**

isomer,ΔH relative to the lowest isomer listed (eV)
CC(=O)c1cccc(OCCO)c1,0.608
COc1cccc(OCC(C)=O)c1,1.079
CCOc1cccc(OC(C)=O)c1,0.238
CC(=O)OCOc1cccc(C)c1,0.070
COC(=O)c1ccc(CCO)cc1,0.000
CCc1cccc(OCC(=O)O)c1,0.029

**C13H12F3N5O2 (±0.04 eV)**

isomer,ΔH relative to the lowest isomer listed (eV)
O=C(O)[C@H]1c2nc(C(F)(F)F)nnc2C[C@@H]1CNc1cc[nH]c1,0.000
C[C@H]([C@@H](Oc1cnncn1)c1cncc2c1NCO2)C(F)(F)F,0.714

**C6H5BrO2 (±0.008 eV)**

isomer,ΔH relative to the lowest isomer listed (eV)
C#C[C@H]1C[C@H](Br)C(=O)O1,0.000
C#C[C@H]1C[C@@H](Br)C(=O)O1,0.060